# Geometry, computed (isolated molecules, Å, at the energy minimum)

51
C14H28N6OSSi
N -0.3410 2.8473 -1.3401
H 0.0714 -2.7076 0.9169
H -1.7882 1.3896 -0.7727
H -2.7839 -1.8885 0.7530
C -3.3031 0.5123 2.6696
H 1.7737 -0.3227 3.2593
H -2.1575 -3.3562 -0.0116
C 2.1734 0.6579 1.3872
H 4.4025 -0.1956 -0.9720
S -2.0417 2.4205 3.3824
H 1.5350 2.2199 0.0493
C -1.8612 1.8486 1.7546
H -0.4108 -2.9739 -2.7293
O 0.9040 -1.5044 -0.5621
H 4.7087 2.1926 -0.9754
C 3.4133 -0.1435 0.9817
H -3.5419 0.4379 -1.2173
N -3.1499 1.2331 3.7492
C 1.5762 1.1301 0.0151
H -2.5770 0.6949 -2.6897
H 1.5874 -3.2502 0.1673
H 0.2459 2.4657 -2.0694
C 0.6232 -2.7851 -0.0208
H -3.9870 -0.3244 2.6852
C -3.0102 -0.0570 -2.0293
H 4.1913 2.2751 0.5582
H 0.0605 -3.4086 -0.7155
H -0.8353 -1.5577 -3.6789
C 1.2434 -0.0733 2.3393
C -0.1557 -0.5982 -0.6495
H 2.5083 1.5634 1.9028
N -2.6154 0.7927 1.5246
H 0.8771 -0.9973 1.9004
C 3.8270 0.4861 -0.3462
H 2.2499 -0.0970 -1.4516
C 0.1818 0.6776 -0.3674
H 3.1340 -1.1840 0.8127
H 0.3803 0.5351 2.6106
Si -1.7620 -1.3036 -1.4085
C -0.8297 1.7904 -0.4704
H -2.0498 -2.7921 -3.3546
N -1.0671 2.4194 0.8308
H -3.6555 -2.6312 -0.5887
H 4.2058 -0.1067 1.7278
H -1.1056 3.3529 -1.7652
N 4.6414 1.6657 -0.1138
C -2.6606 -2.4091 -0.1971
C -1.2035 -2.2537 -2.9231
H -3.7429 -0.6198 -2.6135
N 2.5589 0.7733 -1.0363
H -0.4383 3.1592 1.0920
SMILES: CO/C(=C(/[C@H](N)Nc1ncns1)[C@@H]1N[C@@H](N)C[C@@H]1C)[Si](C)(C)C

51
C14H28N6OSSi
H 1.7166 -0.6960 -2.1848
H -3.8787 1.7441 1.9461
C 2.8319 -1.5313 -0.7810
H 0.6076 -2.5553 -0.1630
H -1.1760 2.2652 3.5393
S 3.0110 -2.3763 0.7236
H -0.2187 3.1852 -1.9538
N 2.3918 1.1931 -2.6595
H -0.1141 -2.9882 -2.3950
C -0.5199 1.0486 -2.0642
Si -1.8553 0.3590 2.1305
H -0.5670 -2.1174 3.2694
C -3.3113 1.1278 1.2456
N 1.6904 -1.4470 -1.4946
H 2.1373 2.9756 -1.5078
H -0.7745 -3.7344 2.5672
H 3.2398 0.8757 -2.1994
C -2.0211 1.1515 -2.2460
H -0.1557 0.2283 -2.6797
H 0.3216 2.4880 -3.4918
N 1.3127 1.3004 -0.5544
H -0.7215 1.4541 0.0167
C 1.6107 2.0541 -1.7730
N 3.9791 -1.0069 -1.1682
H 5.9471 -1.0011 -0.4034
C -0.4235 -2.7243 2.3758
C -2.5515 -0.5529 3.6082
N -0.4921 -2.1662 -1.9393
N 4.6399 -2.0455 0.8066
H -3.0163 1.7557 0.4073
H -2.2715 1.2577 -3.3011
C 0.4148 -1.7491 -0.8773
H -0.3907 2.3884 1.9702
O -1.1793 -2.2280 1.2792
C 4.9307 -1.3345 -0.2527
H 1.4840 1.8442 0.2773
C -0.6902 1.6877 2.7502
H 0.6406 -2.7435 2.1364
H -2.5239 0.2597 -1.8717
C 0.2546 2.3150 -2.4177
H 2.6496 1.6853 -3.5053
H -3.3295 0.0651 4.0606
H -2.4218 2.0186 -1.7180
H -3.9800 0.3547 0.8640
H -1.8044 -0.7478 4.3770
H -3.0035 -1.5020 3.3195
C -0.2209 -0.5980 -0.1039
C -0.0824 0.8172 -0.6041
H -1.3795 -2.4232 -1.5248
H 0.2140 1.2443 3.1699
C -0.9513 -0.8753 0.9948
SMILES: CO/C(=C(/[C@H]1N[C@@H](N)C[C@@H]1C)[C@@H](N)Nc1ncns1)[Si](C)(C)C

36
C16H17NO2
C -2.6323 -0.3706 -0.4661
H -4.5310 -0.6926 0.4843
C 2.7999 1.0530 1.9073
H 1.1291 -1.4917 -0.0394
H 3.8477 0.9634 2.1570
H 0.6503 3.0767 -2.3399
H -3.6841 -2.5653 1.8786
H -1.7731 -0.0317 -3.1937
C -3.0256 -2.0586 1.1871
H 1.9458 2.9878 -1.1235
H -0.5863 -1.3207 -3.2476
C 1.0297 0.9582 0.2562
H 2.3424 2.8732 -2.8534
C 2.3840 0.8626 0.5956
C -0.7268 -0.2682 -2.9953
H -0.9420 1.3677 1.0021
H -0.2026 1.7139 3.3265
C -0.4123 -0.0446 -1.5442
C 1.6101 2.6184 -2.0936
H -0.0915 0.3341 -3.6372
H 1.1624 -3.8997 0.6818
C 0.5238 1.4699 2.5644
C -1.2949 -0.7474 -0.5739
C 0.6289 0.7094 -1.1488
H 3.1038 0.6358 -0.1795
H 2.1914 1.5029 3.9172
O 1.4974 1.2008 -2.1007
N 0.4894 -2.2743 0.0117
H -2.9872 0.4527 -1.0734
C -3.5012 -1.0106 0.4096
C 0.1045 1.2750 1.2537
C -0.8355 -1.8228 0.2049
O 0.9445 -3.0653 1.1027
C 1.8694 1.3543 2.8964
H -1.3268 -3.2783 1.6885
C -1.7014 -2.4675 1.0846
SMILES: CO/C(=C(\C)c1ccccc1NO)c1ccccc1

31
C11H10N6O4
C -0.4468 -3.5165 0.6277
O 3.0451 -1.1296 -1.1256
H -3.3700 0.3489 1.2389
C 0.9740 0.9141 -0.4260
H -2.4249 -4.0109 1.3464
H 2.9582 4.4979 -2.3280
C 0.9032 -0.4204 -0.6029
N 1.6542 3.0603 -1.4214
C -2.2511 -1.9588 0.7638
C 2.8309 3.5125 -1.9172
O 1.4360 -1.5631 -2.5124
H 1.1886 2.0825 1.8926
H 3.7595 0.7211 -1.1401
O -4.4735 -2.5994 1.2839
C -1.3941 -0.9953 0.2442
H -0.4793 2.6929 1.8506
N -4.0521 -0.3819 1.1819
N 3.2504 1.5765 -1.2973
C -0.0804 -1.3635 -0.0447
H -1.7206 0.0079 0.0253
C -3.6889 -1.6891 1.1057
C 1.9510 1.8232 -1.0454
C 0.4029 2.4860 1.2546
H -0.0374 -4.5089 0.7589
N 0.3880 -2.6036 0.1343
H 0.7397 3.3878 0.7533
N 1.8726 -1.0804 -1.4872
O -0.0102 1.4979 0.2981
N 3.8303 2.6477 -1.8626
H -4.9873 -0.1891 1.4914
C -1.7681 -3.2466 0.9591
SMILES: CO/C(=C(\c1cc(C(N)=O)ccn1)[N+](=O)[O-])c1ncn[nH]1